# Bond dissociation enthalpies (calculated, isolated molecules, 298.15 K, ±0.6 kcal/mol)

## CC(=O)NC=CN(C)Cc1ccc(C)cc1

| bond | radicals formed | bond dissociation enthalpy (kcal/mol) |
| --- | --- | --- |
| C-H | CC(=O)NC=CN(C)Cc1[c]cc(C)cc1 + [H] | 112.5 |
| C-H | CC(=O)NC=CN(C)Cc1c[c]c(C)cc1 + [H] | 112.4 |
| C-N | CC([NH])=O + [CH]=CN(C)Cc1ccc(C)cc1 | 111.5 |
| C-H | CC(=O)N[C]=CN(C)Cc1ccc(C)cc1 + [H] | 109.7 |
| C-H | CC(=O)NC=[C]N(C)Cc1ccc(C)cc1 + [H] | 104.9 |
| C-C | CC(=O)NC=CN(C)Cc1cc[c]cc1 + [CH3] | 103.7 |
| C-H | [CH2]C(=O)NC=CN(C)Cc1ccc(C)cc1 + [H] | 97.9 |
| C-C | [CH2]N(C)C=CNC(C)=O + Cc1cc[c]cc1 | 97.5 |
| C-N | [CH]=CNC(C)=O + C[N]Cc1ccc(C)cc1 | 97.1 |
| C-H | [CH2]N(C=CNC(C)=O)Cc1ccc(C)cc1 + [H] | 92.6 |
| C-C | [CH3] + Cc1ccc(CN(C)C=CN[C]=O)cc1 | 90.0 |
| C-H | [CH2]c1ccc(CN(C)C=CNC(C)=O)cc1 + [H] | 89.5 |
| N-H | CC(=O)[N]C=CN(C)Cc1ccc(C)cc1 + [H] | 84.5 |
| C-H | CC(=O)NC=CN(C)[CH]c1ccc(C)cc1 + [H] | 84.3 |
| C-N | C[C]=O + Cc1ccc(CN(C)C=C[NH])cc1 | 76.4 |
| C-N | CC(=O)NC=C[N]Cc1ccc(C)cc1 + [CH3] | 61.2 |
| C-N | C[N]C=CNC(C)=O + [CH2]c1ccc(C)cc1 | 49.1 |

## NCc1c[nH]c(C=O)n1

| bond | radicals formed | bond dissociation enthalpy (kcal/mol) |
| --- | --- | --- |
| C-H | NCc1[c][nH]c(C=O)n1 + [H] | 120.3 |
| C-C | NCc1c[nH][c]n1 + [CH]=O | 105.5 |
| C-C | [CH2]N + O=Cc1n[c]c[nH]1 | 102.0 |
| N-H | [NH]Cc1c[nH]c(C=O)n1 + [H] | 99.6 |
| N-H | NCC1=C[N]C(C=O)=N1 + [H] | 99.2 |
| C-H | NCc1c[nH]c([C]=O)n1 + [H] | 94.0 |
| C-H | N[CH]c1c[nH]c(C=O)n1 + [H] | 81.5 |
| C-N | [NH2] + [CH2]c1c[nH]c(C=O)n1 | 75.4 |